# Tautomers, calculated (isolated molecules, 298.15 K, ±0.4 kcal/mol)

| tautomer A | tautomer B | ΔH (A to B) (kcal/mol) | ΔG (A to B) (kcal/mol) | B at equilibrium (%) |
| --- | --- | --- | --- | --- |
| CC(C)C1=COC(=N)C1 | CC(C)c1coc(N)c1 | -2.9 | -3.3 | >99 |